# Computed weakest bonds (isolated molecules, 298.15 K, machine-learned potential, ±0.02 eV)

| molecule | weakest bond | bond dissociation enthalpy (eV) |
| --- | --- | --- |
| C=CCCC(=O)OO | O-O | 2.009 |
| NCC1CCCC1OO | O-O | 2.051 |
| COC(=O)C1CCCC1N[N+](=O)[O-] | N-N | 2.232 |
| COC(=O)C1CCCC(O[N+](=O)[O-])C1 | N-O | 1.842 |